**Vibrations of CO[C@@H]1[C@H]2CCC[C@@H](NC(C)=O)[C@@H]2C[C@@H]1S, C12H21NO2S (computed, isolated molecules, harmonic)**

Harmonic vibrations (cm^-1): 35, 44, 51, 54, 67, 111, 131, 161, 167, 188, 235, 243, 276, 282, 295, 304, 319, 349, 412, 420, 455, 490, 500, 531, 558, 580, 628, 652, 656, 683, 848, 869, 873, 900, 906, 947, 954, 979, 996, 1006, 1013, 1046, 1058, 1065, 1083, 1100, 1113, 1136, 1150, 1165, 1176, 1186, 1191, 1197, 1224, 1247, 1251, 1262, 1281, 1290, 1305, 1314, 1325, 1332, 1344, 1360, 1370, 1380, 1384, 1390, 1406, 1422, 1431, 1479, 1483, 1491, 1494, 1495, 1498, 1501, 1504, 1514, 1548, 1743, 2696, 2953, 2970, 3000, 3002, 3004, 3017, 3031, 3056, 3062, 3065, 3068, 3080, 3084, 3085, 3090, 3116, 3139, 3144, 3149, 3642
Zero-point energy: 202.1 kcal/mol
Entropy at 298.15 K (vibrations below 60 cm^-1 counted as 60): 555.2 J/(mol K)
Rotational constants (GHz): 0.720, 0.306, 0.235